Isomers (computed, gas phase, 298.15 K)

**C12H20BrO2P (±0.011 eV)**

isomer	enthalpy above the lowest of these (eV)
CP(C)C1(C(=O)O[C@@H]2CC[C@H]2Br)CCCC1	0.000
CP(C)C1(C(=O)O[C@@H]2CC[C@@H]2Br)CCCC1	0.028

**C9H8N2OS (±0.02 eV)**

isomer	enthalpy above the lowest of these (eV)
NC(=O)c1ccc(-c2cccs2)[nH]1	0.000
CSc1ccc2nc(C=O)[nH]c2c1	0.456
c1cc(OCc2ccsc2)ncn1	1.067
N#Cc1ccc(C[C@@H](S)N=O)cc1	3.038

**C9H13N5O2S (±0.012 eV)**

isomer	enthalpy above the lowest of these (eV)
O=C(CO/N=C\c1nnns1)[C@@H]1CCCCN1	0.000
O=C(CO/N=C/c1nnns1)[C@@H]1CCCCN1	0.029

**C10H18O2Si (±0.02 eV)**

isomer	enthalpy above the lowest of these (eV)
CC(=O)CCC(=O)/C=C/[Si](C)(C)C	0.000
CC(=O)C[C@@H](C=O)/C=C/[Si](C)(C)C	0.313
C=C(C)COC(=O)/C=C/[Si](C)(C)C	0.340
C#CC[C@@H](O)CC(=O)C[Si](C)(C)C	1.045
CC#C[C@@H](O)CC(=O)C[Si](C)(C)C	1.087
C=CO[C@@H](/C=C/[Si](C)(C)C)C(C)=O	1.123

**C10H21N (±0.009 eV)**

isomer	enthalpy above the lowest of these (eV)
CC(C)C/N=C/CC(C)(C)C	0.000
CC(C)C/N=C\CC(C)(C)C	0.144

**C10H11NO (±0.02 eV)**

isomer	enthalpy above the lowest of these (eV)
C=CCC(=O)c1ccc(N)cc1	0.000
C=CC(=O)Cc1ccc(N)cc1	0.089
Cc1ccc(C(=C=O)CN)cc1	0.376
CCCC(=C=O)c1ccncc1	0.454
C=CCC(=N)Oc1ccccc1	0.554
Cc1ccc(CC(N)=C=O)cc1	0.580
C=CC(=N)COc1ccccc1	0.884
N=C(C[C@@H]1CO1)c1ccccc1	1.090

**C5H12N2O (±0.008 eV)**

isomer	enthalpy above the lowest of these (eV)
COCN(C)/C=C\N	0.000
COCN(C)/C=C/N	0.086

**C17H20N4OS (±0.014 eV)**

isomer	enthalpy above the lowest of these (eV)
O=C(Cn1ccnc1)[C@@H]1Cc2nccnc2[C@@H]2CCCC[C@H]2S1	0.000
O=C(Cn1ccnc1)[C@@H]1Cc2nccnc2[C@@H]2CCCC[C@@H]2S1	0.063
O=C(Cn1ccnc1)[C@@H]1Cc2nccnc2[C@H]2CCCC[C@H]2S1	0.097
O=C(Cn1ccnc1)[C@@H]1Cc2nccnc2[C@H]2CCCC[C@@H]2S1	0.185